# Bond dissociation enthalpy by substituent, calculated (isolated molecules, 298.15 K, ±0.5 kcal/mol)

{"substituent": "methoxy", "molecule": "CCc1cccc(OCOC)c1", "product": "CCc1[c]ccc(OCOC)c1 + [H]", "bond_dissociation_enthalpy_kcal_per_mol": 113.4}
{"substituent": "hydroxy", "molecule": "CCc1cccc(OCO)c1", "product": "CCc1[c]ccc(OCO)c1 + [H]", "bond_dissociation_enthalpy_kcal_per_mol": 113.5}
{"substituent": "amino", "molecule": "CCc1cccc(OCN)c1", "product": "CCc1[c]ccc(OCN)c1 + [H]", "bond_dissociation_enthalpy_kcal_per_mol": 113.5}
{"substituent": "cyclopropyl", "molecule": "CCc1cccc(OCC2CC2)c1", "product": "CCc1[c]ccc(OCC2CC2)c1 + [H]", "bond_dissociation_enthalpy_kcal_per_mol": 113.5}
{"substituent": "aminomethyl", "molecule": "CCc1cccc(OCCN)c1", "product": "CCc1[c]ccc(OCCN)c1 + [H]", "bond_dissociation_enthalpy_kcal_per_mol": 113.5}
{"substituent": "fluoro", "molecule": "CCc1cccc(OCF)c1", "product": "CCc1[c]ccc(OCF)c1 + [H]", "bond_dissociation_enthalpy_kcal_per_mol": 113.5}
{"substituent": "benzyl", "molecule": "CCc1cccc(OCCc2ccccc2)c1", "product": "CCc1[c]ccc(OCCc2ccccc2)c1 + [H]", "bond_dissociation_enthalpy_kcal_per_mol": 113.5}
{"substituent": "methyl", "molecule": "CCOc1cccc(CC)c1", "product": "CCOc1cc[c]c(CC)c1 + [H]", "bond_dissociation_enthalpy_kcal_per_mol": 113.5}
{"substituent": "ethyl", "molecule": "CCCOc1cccc(CC)c1", "product": "CCCOc1cc[c]c(CC)c1 + [H]", "bond_dissociation_enthalpy_kcal_per_mol": 113.5}
{"substituent": "acetoxy", "molecule": "CCc1cccc(OCOC(C)=O)c1", "product": "CCc1[c]ccc(OCOC(C)=O)c1 + [H]", "bond_dissociation_enthalpy_kcal_per_mol": 113.5}
{"substituent": "methylthio", "molecule": "CCc1cccc(OCSC)c1", "product": "CCc1[c]ccc(OCSC)c1 + [H]", "bond_dissociation_enthalpy_kcal_per_mol": 113.5}
{"substituent": "phenyl", "molecule": "CCc1cccc(OCc2ccccc2)c1", "product": "CCc1[c]ccc(OCc2ccccc2)c1 + [H]", "bond_dissociation_enthalpy_kcal_per_mol": 113.5}
{"substituent": "hydroxymethyl", "molecule": "CCc1cccc(OCCO)c1", "product": "CCc1[c]ccc(OCCO)c1 + [H]", "bond_dissociation_enthalpy_kcal_per_mol": 113.5}
{"substituent": "chloro", "molecule": "CCc1cccc(OCCl)c1", "product": "CCc1[c]ccc(OCCl)c1 + [H]", "bond_dissociation_enthalpy_kcal_per_mol": 113.6}
{"substituent": "ethynyl", "molecule": "C#CCOc1cccc(CC)c1", "product": "C#CCOc1cc[c]c(CC)c1 + [H]", "bond_dissociation_enthalpy_kcal_per_mol": 113.6}
{"substituent": "bromo", "molecule": "CCc1cccc(OCBr)c1", "product": "CCc1[c]ccc(OCBr)c1 + [H]", "bond_dissociation_enthalpy_kcal_per_mol": 113.6}
{"substituent": "formyl", "molecule": "CCc1cccc(OCC=O)c1", "product": "CCc1[c]ccc(OCC=O)c1 + [H]", "bond_dissociation_enthalpy_kcal_per_mol": 113.7}
{"substituent": "acetyl", "molecule": "CCc1cccc(OCC(C)=O)c1", "product": "CCc1[c]ccc(OCC(C)=O)c1 + [H]", "bond_dissociation_enthalpy_kcal_per_mol": 113.7}
{"substituent": "cyano", "molecule": "CCc1cccc(OCC#N)c1", "product": "CCc1[c]ccc(OCC#N)c1 + [H]", "bond_dissociation_enthalpy_kcal_per_mol": 113.7}
{"substituent": "carboxy", "molecule": "CCc1cccc(OCC(=O)O)c1", "product": "CCc1[c]ccc(OCC(=O)O)c1 + [H]", "bond_dissociation_enthalpy_kcal_per_mol": 113.7}

{"substituent": "2-hydroxyethyl", "molecule": "O=CCC(CF)CCCO", "product": "O=CC[C](CF)CCCO + [H]", "bond_dissociation_enthalpy_kcal_per_mol": 96.4}
{"substituent": "H", "molecule": "CC(CF)CC=O", "product": "C[C](CF)CC=O + [H]", "bond_dissociation_enthalpy_kcal_per_mol": 97.7}
{"substituent": "chloromethyl", "molecule": "O=CCC(CF)CCCl", "product": "O=CC[C](CF)CCCl + [H]", "bond_dissociation_enthalpy_kcal_per_mol": 97.9}
{"substituent": "difluoromethyl", "molecule": "O=CCC(CF)CC(F)F", "product": "O=CC[C](CF)CC(F)F + [H]", "bond_dissociation_enthalpy_kcal_per_mol": 98.0}
{"substituent": "trifluoromethyl", "molecule": "O=CCC(CF)CC(F)(F)F", "product": "O=CC[C](CF)CC(F)(F)F + [H]", "bond_dissociation_enthalpy_kcal_per_mol": 98.4}
{"substituent": "phenoxy", "molecule": "O=CCC(CF)COc1ccccc1", "product": "O=CC[C](CF)COc1ccccc1 + [H]", "bond_dissociation_enthalpy_kcal_per_mol": 99.7}

{"substituent": "H", "molecule": "CS(=O)(=O)c1cccnc1", "product": "CS(=O)(=O)c1[c]nccc1 + [H]", "bond_dissociation_enthalpy_kcal_per_mol": 108.3}
{"substituent": "methyl", "molecule": "Cc1cncc(S(C)(=O)=O)c1", "product": "Cc1cn[c]c(S(C)(=O)=O)c1 + [H]", "bond_dissociation_enthalpy_kcal_per_mol": 108.4}
{"substituent": "ethyl", "molecule": "CCc1cncc(S(C)(=O)=O)c1", "product": "CCc1cn[c]c(S(C)(=O)=O)c1 + [H]", "bond_dissociation_enthalpy_kcal_per_mol": 108.4}
{"substituent": "carbamoyl", "molecule": "CS(=O)(=O)c1cncc(C(N)=O)c1", "product": "CS(=O)(=O)c1[c]ncc(C(N)=O)c1 + [H]", "bond_dissociation_enthalpy_kcal_per_mol": 108.6}
{"substituent": "aminomethyl", "molecule": "CS(=O)(=O)c1cncc(CN)c1", "product": "CS(=O)(=O)c1[c]ncc(CN)c1 + [H]", "bond_dissociation_enthalpy_kcal_per_mol": 108.6}
{"substituent": "cyclopropyl", "molecule": "CS(=O)(=O)c1cncc(C2CC2)c1", "product": "CS(=O)(=O)c1[c]ncc(C2CC2)c1 + [H]", "bond_dissociation_enthalpy_kcal_per_mol": 108.6}
{"substituent": "vinyl", "molecule": "C=Cc1cncc(S(C)(=O)=O)c1", "product": "C=Cc1cn[c]c(S(C)(=O)=O)c1 + [H]", "bond_dissociation_enthalpy_kcal_per_mol": 108.6}
{"substituent": "methoxycarbonyl", "molecule": "COC(=O)c1cncc(S(C)(=O)=O)c1", "product": "COC(=O)c1cn[c]c(S(C)(=O)=O)c1 + [H]", "bond_dissociation_enthalpy_kcal_per_mol": 108.6}
{"substituent": "benzyl", "molecule": "CS(=O)(=O)c1cncc(Cc2ccccc2)c1", "product": "CS(=O)(=O)c1[c]ncc(Cc2ccccc2)c1 + [H]", "bond_dissociation_enthalpy_kcal_per_mol": 108.6}
{"substituent": "phenyl", "molecule": "CS(=O)(=O)c1cncc(-c2ccccc2)c1", "product": "CS(=O)(=O)c1[c]ncc(-c2ccccc2)c1 + [H]", "bond_dissociation_enthalpy_kcal_per_mol": 108.7}
{"substituent": "carboxy", "molecule": "CS(=O)(=O)c1cncc(C(=O)O)c1", "product": "CS(=O)(=O)c1[c]ncc(C(=O)O)c1 + [H]", "bond_dissociation_enthalpy_kcal_per_mol": 108.7}
{"substituent": "trifluoromethyl", "molecule": "CS(=O)(=O)c1cncc(C(F)(F)F)c1", "product": "CS(=O)(=O)c1[c]ncc(C(F)(F)F)c1 + [H]", "bond_dissociation_enthalpy_kcal_per_mol": 108.9}
{"substituent": "methylsulfonyl", "molecule": "CS(=O)(=O)c1cncc(S(C)(=O)=O)c1", "product": "CS(=O)(=O)c1[c]ncc(S(C)(=O)=O)c1 + [H]", "bond_dissociation_enthalpy_kcal_per_mol": 109.1}
{"substituent": "bromo", "molecule": "CS(=O)(=O)c1cncc(Br)c1", "product": "CS(=O)(=O)c1[c]ncc(Br)c1 + [H]", "bond_dissociation_enthalpy_kcal_per_mol": 109.2}
{"substituent": "mercapto", "molecule": "CS(=O)(=O)c1cncc(S)c1", "product": "CS(=O)(=O)c1[c]ncc(S)c1 + [H]", "bond_dissociation_enthalpy_kcal_per_mol": 109.2}
{"substituent": "chloro", "molecule": "CS(=O)(=O)c1cncc(Cl)c1", "product": "CS(=O)(=O)c1[c]ncc(Cl)c1 + [H]", "bond_dissociation_enthalpy_kcal_per_mol": 109.3}
{"substituent": "hydroxy", "molecule": "CS(=O)(=O)c1cncc(O)c1", "product": "CS(=O)(=O)c1[c]ncc(O)c1 + [H]", "bond_dissociation_enthalpy_kcal_per_mol": 109.4}
{"substituent": "nitro", "molecule": "CS(=O)(=O)c1cncc([N+](=O)[O-])c1", "product": "CS(=O)(=O)c1[c]ncc([N+](=O)[O-])c1 + [H]", "bond_dissociation_enthalpy_kcal_per_mol": 109.5}
{"substituent": "acetoxy", "molecule": "CC(=O)Oc1cncc(S(C)(=O)=O)c1", "product": "CC(=O)Oc1cn[c]c(S(C)(=O)=O)c1 + [H]", "bond_dissociation_enthalpy_kcal_per_mol": 109.5}
{"substituent": "fluoro", "molecule": "CS(=O)(=O)c1cncc(F)c1", "product": "CS(=O)(=O)c1[c]ncc(F)c1 + [H]", "bond_dissociation_enthalpy_kcal_per_mol": 109.6}